Bond lengths and angles, computed (gas phase, atoms numbered as in the SMILES, hydrogens last):

NC(=O)[C@@H]1CCC[C@@H]1NC(=O)Nc1cncs1:

bond     length (Å)
N1-C2    1.357
C2=O3    1.221
C2-C4    1.516
C4-C5    1.543
C5-C6    1.533
C6-C7    1.523
C7-C8    1.522
C8-N9    1.451
N9-C10   1.368
C10=O11  1.222
C10-N12  1.373
N12-C13  1.390
C13:C14  1.366
C14:N15  1.372
N15:C16  1.299
C16:S17  1.727
C8-C4    1.564
S17:C13  1.723

angle       value (degrees)
N1-C2-O3    122.5
N1-C2-C4    115.4
O3-C2-C4    122.1
C2-C4-C5    112.0
C2-C4-C8    109.0
C5-C4-C8    104.9
C4-C5-C6    105.7
C5-C6-C7    103.0
C6-C7-C8    102.5
C7-C8-N9    112.0
C7-C8-C4    104.7
N9-C8-C4    115.8
C8-N9-C10   118.2
N9-C10-O11  123.5

C[C@@](Cl)(N[C@@H](N)C(=O)O[C@H]1C[C@@H]([N+](=O)[O-])C1)Oc1ccccc1Br:

bond      length (Å)
C1-C2     1.510
C2-Cl3    1.833
C2-N4     1.414
N4-C5     1.444
C5-N6     1.456
C5-C7     1.525
C7=O8     1.204
C7-O9     1.341
O9-C10    1.422
C10-C11   1.536
C11-C12   1.538
C12-N13   1.491
N13=O14   1.221
N13-O15   1.222
C12-C16   1.538
C2-O17    1.419
O17-C18   1.375
C18:C19   1.392
C19:C20   1.389
C20:C21   1.390
C21:C22   1.389
C22:C23   1.389
C23-Br24  1.886
C16-C10   1.530
C23:C18   1.395

angle       value (degrees)
C1-C2-Cl3   107.5
C1-C2-N4    111.2
C1-C2-O17   113.6
Cl3-C2-N4   107.5
Cl3-C2-O17  108.1
N4-C2-O17   108.8
C2-N4-C5    116.7
N4-C5-N6    107.3
N4-C5-C7    115.2
N6-C5-C7    105.9
C5-C7-O8    123.5
C5-C7-O9    112.4
O8-C7-O9    124.0
C7-O9-C10   114.4